Calculated positions (Å), a relaxed molecule. Atoms in the order of the SMILES, hydrogens last

CC#Cc1ccc(-c2ccccc2)s1

24
CC#Cc1ccc(-c2ccccc2)s1
C -3.859 -4.041 -2.127
C -3.057 -3.053 -1.415
C -2.400 -2.230 -0.822
C -1.612 -1.259 -0.159
C -1.842 -0.649 1.050
C -0.834 0.282 1.394
C 0.160 0.381 0.452
C 1.349 1.237 0.471
C 1.335 2.448 1.171
C 2.459 3.261 1.198
C 3.614 2.886 0.520
C 3.637 1.687 -0.184
C 2.516 0.867 -0.205
S -0.153 -0.676 -0.872
H -4.874 -3.676 -2.279
H -3.423 -4.252 -3.102
H -3.911 -4.974 -1.567
H -2.702 -0.875 1.660
H -0.826 0.846 2.315
H 0.431 2.761 1.676
H 2.430 4.196 1.740
H 4.486 3.524 0.535
H 4.529 1.384 -0.712
H 2.548 -0.074 -0.738